# Calculated geometry (gas phase, Å, at the energy minimum)

35
C12H12F3N3O3S2
O 2.2980 -0.2209 -0.3424
H 0.9885 0.0437 3.7014
H -1.0414 2.2604 0.9142
C 0.4270 1.4616 -1.9384
C 2.6432 -2.8988 0.5501
H 0.2083 -4.6728 2.2606
C 0.8467 -3.9820 1.7327
H -2.6724 -2.0429 -1.2234
F -0.7169 4.6753 -0.4347
S 2.4140 -4.4542 1.1982
H 0.9880 2.7077 -0.2324
N 0.5102 -2.7587 1.4512
F 0.6605 4.4066 -2.0744
C 1.4290 -0.7351 0.3124
C -0.5857 0.3705 -1.6200
C 1.5310 -2.1376 0.7757
H 3.5430 -2.6032 0.0399
C -0.8585 0.5041 -0.1320
N -1.0011 1.9276 -0.0390
N 0.2619 -0.0081 0.7423
C 0.1164 0.2382 2.0749
C -2.0714 -0.3905 0.0821
H -2.9367 0.1234 -0.3323
C 0.0948 2.5021 -0.8293
F -1.3709 3.7108 -2.2473
H -1.4414 -2.4847 -0.0266
O -0.8304 0.7999 2.5819
H -2.2574 -0.5932 1.1328
C -1.7879 -1.7004 -0.6932
O 1.1938 -0.1605 2.7826
H 1.4543 1.1342 -1.8457
H 0.2685 1.8719 -2.9322
H -1.5287 0.6764 -2.0733
C -0.3450 3.8291 -1.4021
S -0.4312 -1.3998 -1.9145

Structure: O=C(O)N(C(=O)c1cscn1)[C@]12CCS[C@@H]1C[C@@H](C(F)(F)F)N2